Distorted molecules, calculated positions (Å), relaxed positions (Å), forces (eV/Å, ±0.009) and work on the way back, half of force times distance (eV). Atoms in the order of the SMILES, hydrogens last

C#CC/C=C/C=N\S

15
positions, relaxed positions, forces, work
C -2.95 -0.40 0.54 -2.95 -0.41 0.50 0.03 -0.10 -0.30 0.01
C -1.89 -0.44 1.13 -1.93 -0.45 1.15 -1.87 0.02 -0.50 0.03
C -0.72 -0.50 1.94 -0.70 -0.49 1.92 1.22 1.46 -1.51 0.03
C 0.53 -0.20 1.14 0.54 -0.18 1.13 0.93 0.88 -1.58 0.02
C 0.54 0.13 -0.21 0.57 0.10 -0.18 3.32 -0.69 4.25 0.12
C 1.85 0.40 -0.85 1.82 0.38 -0.86 -4.32 -0.88 1.77 0.06
N 1.99 0.60 -2.05 2.01 0.66 -2.10 1.31 1.10 -3.94 0.14
S 0.67 0.76 -3.08 0.65 0.72 -3.11 -0.43 -0.12 -0.18 0.01
H -3.85 -0.40 -0.05 -3.85 -0.37 -0.06 0.60 0.06 0.43 0.00
H -0.77 0.19 2.75 -0.77 0.21 2.76 -0.13 0.62 0.73 0.01
H -0.60 -1.44 2.35 -0.59 -1.48 2.38 0.12 -2.22 1.05 0.06
H 1.50 -0.20 1.71 1.47 -0.21 1.69 -1.08 -0.02 -0.62 0.02
H -0.32 0.10 -0.74 -0.35 0.12 -0.75 -2.34 0.10 -1.57 0.04
H 2.68 0.38 -0.28 2.73 0.36 -0.26 2.54 -0.17 1.89 0.08
H 1.37 1.05 -4.17 1.35 1.03 -4.21 0.11 -0.04 0.08 0.00

Sum of the work: 0.66 eV. Energy above the relaxed shape: 0.61 eV

NC[C@H](C[C@@H]1CO1)B(O)O

22
positions, relaxed positions, forces, work
N -1.03 1.43 1.02 -1.02 1.44 0.99 1.28 1.07 -0.14 0.01
C 0.19 1.42 0.17 0.22 1.40 0.20 1.48 -0.93 2.80 0.07
C 0.92 0.03 0.34 0.89 0.03 0.30 -3.56 0.46 -0.95 0.07
C 0.07 -1.07 -0.43 0.07 -1.08 -0.39 0.18 -0.16 2.68 0.05
C -0.16 -0.82 -1.86 -0.15 -0.83 -1.85 -0.31 -0.22 0.80 0.00
C -1.41 -0.29 -2.37 -1.40 -0.29 -2.38 0.45 -0.54 -0.59 0.01
O -1.06 -1.67 -2.53 -1.09 -1.68 -2.51 -0.69 -0.38 -0.19 0.01
B 1.17 -0.38 1.83 1.20 -0.39 1.80 0.89 -0.46 -1.09 0.03
O 0.46 0.04 2.85 0.47 0.06 2.85 -0.90 0.52 1.27 0.00
O 2.21 -1.23 2.03 2.24 -1.26 2.02 0.50 -0.34 -0.22 0.01
H -1.74 0.86 0.62 -1.73 0.86 0.56 -0.76 -0.72 -0.52 0.01
H -1.39 2.37 1.00 -1.40 2.38 1.00 -0.25 0.13 0.21 0.00
H 0.91 2.17 0.59 0.89 2.15 0.61 -0.84 -0.34 -0.28 0.01
H 0.03 1.65 -0.84 0.05 1.66 -0.85 -0.40 0.26 -1.46 0.00
H 1.80 0.11 -0.19 1.85 0.09 -0.23 2.20 0.10 -1.00 0.07
H -0.90 -1.18 0.09 -0.90 -1.22 0.10 0.38 0.00 -0.37 0.00
H 0.59 -2.03 -0.24 0.60 -2.03 -0.27 -0.24 0.25 -0.52 0.01
H 0.70 -0.67 -2.41 0.75 -0.65 -2.43 1.70 0.58 -1.12 0.06
H -2.21 -0.12 -1.72 -2.21 -0.08 -1.69 -0.92 0.25 0.84 0.02
H -1.43 0.25 -3.29 -1.41 0.27 -3.30 0.03 0.42 -0.55 0.01
H -0.24 0.62 2.51 -0.24 0.63 2.51 -0.21 0.18 0.01 0.00
H 2.33 -1.44 2.95 2.32 -1.47 2.95 0.01 -0.13 0.39 0.00

Sum of the work: 0.47 eV. Energy above the relaxed shape: 0.47 eV